## Calculated isomers (isolated molecules, 298.15 K)

### C4H11BNO2P (±0.19 kcal/mol)

isomer: enthalpy above the lowest of these (kcal/mol)
CP(C)/C=N/CB(O)O: 0.0
CP(C)/C=N\CB(O)O: 2.1

### C11H19NS (±0.2 kcal/mol)

C1CC[C@@]23NCCC[C@@H]2SC[C@@H]3C1: 0.0
C1CC[C@@]23NCCC[C@H]2SC[C@H]3C1: 3.0
C1CC[C@@]23NCCC[C@@H]2SC[C@H]3C1: 3.5
C1CC[C@@]23NCCC[C@H]2SC[C@@H]3C1: 21.5

### C13H23NO (±0.2 kcal/mol)

C1CC[C@@H]2COCC[C@@]23CNCC[C@H]3C1: 0.0
C1CC[C@@H]2COCC[C@@]23CNCC[C@@H]3C1: 1.8
C1CC[C@@H]2COCC[C@]23CNCC[C@@H]3C1: 2.4
C1CC[C@@H]2COCC[C@]23CNCC[C@H]3C1: 6.8

### C11H8FNO2 (±0.2 kcal/mol)

C#C/C=N\OC(=O)Cc1ccc(F)cc1: 0.0
C#C/C=N/OC(=O)Cc1ccc(F)cc1: 0.1

### C7H17NO3Si (±0.2 kcal/mol)

C[Si](C)(C)[C@@H](O)[C@H](O)CC(N)=O: 0.0
C[Si](C)(C)[C@@H](O)[C@@H](O)CC(N)=O: 0.4

### C11H18N3O3PSSi (±0.3 kcal/mol)

C#CC[P@@](OC(=O)c1nnon1)[C@@H](S)[C@H](C)[Si](C)(C)C: 0.0
C#CC[P@@](OC(=O)c1nnon1)[C@H](S)[C@@H](C)[Si](C)(C)C: 1.4
C#CC[P@@](OC(=O)c1nnon1)[C@@H](S)[C@@H](C)[Si](C)(C)C: 2.0
C#CC[P@@](OC(=O)c1nnon1)[C@H](S)[C@H](C)[Si](C)(C)C: 3.0

### C12H10ClFO (±0.2 kcal/mol)

C=C/C=C(/C(=O)CCl)c1ccc(F)cc1: 0.0
C=C/C=C(\C(=O)CCl)c1ccc(F)cc1: 1.2

### C3H6N4OS (±0.4 kcal/mol)

NNc1nc(CO)ns1: 0.0
NN[C@@H](O)c1cnns1: 25.1
CNc1nnc(NO)s1: 35.3